Geometry (calculated, isolated molecules, Å, at the energy minimum)

**O=C(O)N(B(O)O)C(F)(F)F, C2H3BF3NO4**

14
O=C(O)N(B(O)O)C(F)(F)F C2H3BF3NO4
O 1.73 0.59 -1.46
F -1.71 0.67 1.51
C -0.69 -0.81 -0.84
B 1.14 0.75 -0.25
F 0.26 0.43 2.33
H 2.32 2.17 0.23
F -0.90 -1.29 1.87
H 1.28 -0.09 -1.98
H -2.25 -1.71 -1.22
N -0.03 -0.08 0.14
C -0.60 -0.06 1.46
O 1.58 1.69 0.61
O -0.23 -1.05 -1.93
O -1.91 -1.21 -0.48

Rotational constants (GHz): 1.380, 1.185, 0.725

**O=C(O)N(B(O)O)C1CCC1, C5H10BNO4**

21
O=C(O)N(B(O)O)C1CCC1 C5H10BNO4
N -0.74 0.12 0.58
H -0.90 2.95 2.12
H 0.41 1.16 -2.25
H 2.44 -0.44 0.72
O -0.48 2.32 1.53
H -1.55 -2.68 -0.35
H 2.75 0.59 -1.55
H 1.38 -1.68 -0.00
O -2.51 -1.27 1.05
B -1.24 1.19 1.45
C -1.47 -1.03 0.47
O -2.39 1.09 2.15
H 2.39 -1.03 -2.17
C 0.58 0.24 -1.69
C 2.04 -0.24 -1.51
C 1.70 -0.64 -0.06
O -0.93 -1.94 -0.37
H -2.80 0.22 1.98
H 0.85 1.31 0.14
H -0.04 -0.56 -2.09
C 0.51 0.33 -0.16

Rotational constants (GHz): 1.614, 0.911, 0.641

**O=C(O)N(B(O)O)c1ccncc1, C6H7BN2O4**

20
O=C(O)N(B(O)O)c1ccncc1 C6H7BN2O4
O -0.93 2.76 -1.61
H -0.07 -3.74 0.20
N -0.30 -2.60 1.90
C -0.11 -2.73 0.59
H -0.25 0.77 2.05
C 0.05 -1.65 -0.28
C 1.36 1.05 -1.18
C -0.20 -0.22 1.61
O 1.58 1.99 -1.92
H -0.03 2.85 -1.97
H 0.20 -1.81 -1.34
O -2.15 1.31 -0.19
H -2.86 1.92 -0.39
B -1.00 1.67 -0.82
O 2.31 0.17 -0.85
C -0.35 -1.36 2.39
H 3.11 0.47 -1.31
C 0.01 -0.37 0.25
H -0.51 -1.27 3.45
N 0.15 0.78 -0.59

Rotational constants (GHz): 1.381, 0.614, 0.481

**O=C(O)N(Br)C(F)F, C2H2BrF2NO2**

10
O=C(O)N(Br)C(F)F C2H2BrF2NO2
F 2.36 -0.47 -0.16
Br 0.08 -1.73 1.48
O -0.98 1.02 -1.18
F 1.66 0.93 1.32
O -2.07 -0.65 -0.13
N 0.13 -0.38 0.24
C 1.35 0.36 0.14
H 1.23 1.11 -0.63
C -0.99 0.08 -0.42
H -2.79 -0.27 -0.64

Rotational constants (GHz): 1.506, 1.422, 0.838

**O=C(O)N(C(=O)O)C(F)(F)F, C3H2F3NO4**

13
O=C(O)N(C(=O)O)C(F)(F)F C3H2F3NO4
F 1.16 -1.88 -1.05
O -0.57 1.66 -1.08
F 0.22 -0.39 -2.24
C -0.80 0.87 -0.05
O -0.56 -0.68 2.23
H -1.26 -0.08 1.90
O -1.65 1.11 0.78
N 0.04 -0.22 0.02
H -1.23 2.37 -1.04
C 0.37 -0.83 1.30
O 1.39 -1.41 1.46
C 0.88 -0.60 -1.10
F 2.00 0.09 -1.14

Rotational constants (GHz): 1.439, 1.230, 0.769

**O=C(O)N(C(=O)O)c1ccc(Cl)cc1, C8H6ClNO4**

20
O=C(O)N(C(=O)O)c1ccc(Cl)cc1 C8H6ClNO4
C 1.17 2.21 -0.22
O -2.80 -1.85 -0.70
Cl 3.84 2.50 -0.51
H 1.12 3.28 -0.33
C 0.02 1.45 -0.03
O -1.22 -0.85 -1.93
H -2.93 -1.89 0.96
C -1.47 -0.92 1.66
C 0.12 0.08 0.10
H 1.40 -1.63 0.19
H 3.47 -0.29 -0.16
C -1.78 -1.19 -0.77
O -2.57 -1.63 1.83
N -1.08 -0.70 0.30
H -1.78 -1.24 -2.62
C 1.35 -0.56 0.06
O -0.82 -0.46 2.55
C 2.50 0.19 -0.13
C 2.40 1.57 -0.27
H -0.95 1.93 0.01

Rotational constants (GHz): 1.445, 0.320, 0.288